Calculated positions (Å) and forces (eV/Å, ±0.009), distorted molecules. Atoms in the order of the SMILES, hydrogens last

**COC/C(C)=C\CN**

Energy above the relaxed shape: 0.311 eV

{"atoms": ["C", "O", "C", "C", "C", "C", "C", "N", "H", "H", "H", "H", "H", "H", "H", "H", "H", "H", "H", "H", "H"],
 "positions": [[-2.042, -0.555, 0.971], [-2.085, -0.709, -0.46], [-1.057, 0.04, -1.087], [0.283, -0.491, -0.84], [0.497, -1.954, -1.229], [1.288, 0.232, -0.224], [1.254, 1.604, 0.252], [1.648, 1.618, 1.669], [-2.875, -1.14, 1.352], [-1.087, -0.952, 1.375], [-2.152, 0.462, 1.228], [-1.145, 1.094, -0.792], [-1.307, -0.03, -2.14], [-0.24, -2.561, -0.831], [0.383, -1.967, -2.34], [1.491, -2.269, -1.022], [2.213, -0.337, -0.082], [2.018, 2.197, -0.278], [0.278, 2.046, 0.094], [0.951, 1.157, 2.23], [1.699, 2.591, 2.025]],
 "forces": [[0.48, -1.719, -1.042], [0.025, -0.02, 0.962], [-1.123, 0.578, -0.315], [2.383, 0.117, 1.546], [0.503, 2.685, -2.133], [-1.144, -2.879, -1.572], [0.513, 1.02, 0.626], [0.296, 1.121, 0.378], [0.057, 0.062, 0.088], [-0.496, 0.236, -0.116], [-0.122, 1.278, 0.397], [0.028, -0.126, -0.068], [0.059, 0.078, -0.298], [-1.294, -1.275, 0.896], [0.008, -0.301, 0.633], [0.662, -0.368, 0.415], [-0.103, 0.446, 0.1], [-0.364, -0.073, 0.062], [-0.13, 0.259, -0.207], [-0.197, -0.177, 0.076], [-0.041, -0.941, -0.429]]}

Bond to hydrogen, length, relaxed length, force on H away from its neighbour:
C1–H9 1.087 1.086 -0.046
C1–H10 1.110 1.094 -0.553
C1–H11 1.055 1.096 1.342
C3–H12 1.098 1.093 -0.141
C3–H13 1.085 1.092 0.271
C5–H14 1.034 1.090 2.015
C5–H15 1.117 1.091 -0.627
C5–H16 1.063 1.088 0.809
C6–H17 1.095 1.086 -0.306
C7–H18 1.103 1.091 -0.321
C7–H19 1.083 1.092 0.253
N8–H20 1.007 1.012 0.260
N8–H21 1.037 1.011 -1.032

**C=CC[C@@H]1COC(=O)[C@H]1c1ccc(F)cc1**

Energy above the relaxed shape: 0.234 eV

{"atoms": ["C", "C", "C", "C", "C", "O", "C", "O", "C", "C", "C", "C", "C", "F", "C", "C", "H", "H", "H", "H", "H", "H", "H", "H", "H", "H", "H", "H", "H"],
 "positions": [[3.516, 1.662, 1.812], [2.77, 0.674, 1.321], [1.284, 0.74, 1.153], [0.873, 0.66, -0.31], [1.36, 1.829, -1.155], [0.459, 1.897, -2.273], [-0.705, 1.266, -1.981], [-1.605, 1.188, -2.761], [-0.67, 0.786, -0.506], [-1.383, -0.557, -0.339], [-1.276, -1.608, -1.25], [-1.923, -2.815, -1.027], [-2.682, -2.955, 0.121], [-3.315, -4.12, 0.341], [-2.818, -1.938, 1.045], [-2.16, -0.735, 0.803], [3.068, 2.589, 2.146], [4.588, 1.568, 1.901], [3.251, -0.243, 0.996], [0.906, 1.671, 1.583], [0.81, -0.085, 1.693], [1.249, -0.271, -0.746], [1.305, 2.769, -0.601], [2.364, 1.706, -1.549], [-1.061, 1.507, 0.081], [-0.696, -1.48, -2.155], [-1.856, -3.633, -1.729], [-3.427, -2.087, 1.924], [-2.263, 0.076, 1.512]],
 "forces": [[0.0, 0.019, 0.013], [-0.002, -0.015, 0.017], [0.13, -0.005, 0.014], [-0.548, 0.542, 0.347], [0.011, -0.027, -0.005], [0.033, -0.18, -0.031], [-0.276, 0.524, 0.636], [0.078, -0.144, -0.047], [2.117, -4.038, -3.358], [-0.062, 0.883, 0.426], [0.136, 0.228, -0.058], [-0.013, 0.015, 0.054], [-0.013, -0.007, 0.013], [0.007, 0.007, -0.006], [-0.003, -0.008, 0.033], [-0.068, -0.163, -0.017], [0.002, -0.007, 0.0], [0.011, 0.0, -0.005], [0.005, 0.0, 0.003], [0.005, 0.009, 0.007], [-0.002, -0.002, -0.017], [-0.269, 0.0, -0.032], [0.006, 0.014, 0.006], [0.021, 0.004, -0.005], [-1.309, 2.371, 2.039], [-0.002, -0.007, -0.024], [0.008, 0.002, -0.006], [0.003, -0.005, -0.004], [-0.006, -0.005, 0.006]]}

Bond to hydrogen, length, relaxed length, force on H away from its neighbour:
C1–H17 1.082 1.082 -0.007
C1–H18 1.080 1.080 0.011
C2–H19 1.085 1.085 0.001
C3–H20 1.093 1.093 0.009
C3–H21 1.094 1.094 -0.006
C4–H22 1.095 1.095 -0.080
C5–H23 1.092 1.092 0.015
C5–H24 1.086 1.086 0.021
C9–H25 1.009 1.096 3.389
C11–H26 1.083 1.083 0.018
C12–H27 1.080 1.080 0.003
C15–H28 1.080 1.080 -0.004
C16–H29 1.082 1.082 0.001

**C#CCCOC(C)=S**

Energy above the relaxed shape: 0.946 eV

{"atoms": ["C", "C", "C", "C", "O", "C", "C", "S", "H", "H", "H", "H", "H", "H", "H", "H"],
 "positions": [[-0.287, 0.857, 3.889], [-0.61, 0.59, 2.759], [-0.843, 0.453, 1.384], [0.299, 0.145, 0.529], [-0.147, -0.188, -0.79], [0.77, -0.35, -1.745], [0.096, -0.691, -3.037], [2.379, -0.198, -1.537], [-0.013, 1.088, 4.887], [-1.6, 1.039, 0.964], [-1.506, -0.673, 1.344], [0.962, -0.637, 0.896], [0.859, 1.079, 0.499], [0.83, -0.819, -3.824], [-0.602, 0.102, -3.301], [-0.479, -1.609, -2.912]],
 "forces": [[-0.003, -0.055, 0.157], [0.863, 1.156, 1.407], [-3.606, -6.344, -0.458], [1.728, 1.096, -0.722], [-0.297, 0.079, 0.35], [0.069, 0.014, 0.016], [0.005, -0.016, -0.014], [0.011, -0.021, -0.02], [-0.051, -0.088, 0.043], [-0.588, 1.554, -0.567], [1.451, 2.705, 0.101], [-0.188, 0.032, 0.133], [0.617, -0.126, -0.455], [-0.017, 0.007, 0.026], [0.003, -0.003, 0.0], [0.003, 0.008, 0.0]]}

Bond to hydrogen, length, relaxed length, force on H away from its neighbour:
C1–H9 1.060 1.060 0.008
C3–H10 1.045 1.090 1.525
C3–H11 1.307 1.089 -3.069
C4–H12 1.089 1.089 -0.093
C4–H13 1.089 1.089 0.222
C7–H14 1.084 1.084 -0.031
C7–H15 1.089 1.089 -0.004
C7–H16 1.090 1.090 -0.008

**C=CO[C@@H](/C=C/C(N)=O)CC**

Energy above the relaxed shape: 0.387 eV

{"atoms": ["C", "C", "O", "C", "C", "C", "C", "N", "O", "C", "C", "H", "H", "H", "H", "H", "H", "H", "H", "H", "H", "H", "H", "H"],
 "positions": [[-1.107, -0.023, -2.967], [-1.22, -0.203, -1.657], [-0.688, 0.671, -0.775], [-0.759, 0.327, 0.572], [0.293, -0.688, 0.907], [1.218, -1.07, 0.087], [2.307, -2.034, 0.573], [3.211, -2.39, -0.353], [2.263, -2.572, 1.68], [-0.621, 1.577, 1.401], [-1.789, 2.544, 1.227], [-0.578, 0.83, -3.412], [-1.534, -0.747, -3.651], [-1.713, -0.992, -1.228], [-1.748, -0.145, 0.748], [0.238, -1.105, 1.899], [1.343, -0.672, -0.883], [3.238, -1.986, -1.264], [3.925, -3.005, -0.102], [-0.569, 1.273, 2.477], [0.327, 2.035, 1.175], [-2.713, 2.081, 1.482], [-1.67, 3.386, 1.835], [-1.846, 2.874, 0.137]],
 "forces": [[0.211, 0.21, -0.769], [1.102, 1.744, -0.893], [0.182, 1.003, -0.841], [-0.375, -1.08, 0.388], [-1.76, 0.82, 1.236], [2.925, -1.4, 0.057], [-1.869, -0.557, 0.746], [-0.372, 0.87, -0.677], [0.26, 0.733, -0.681], [-0.579, -0.204, 1.292], [0.747, -0.501, -2.565], [-0.249, -0.423, 0.418], [-0.024, 0.099, 0.204], [-1.2, -1.975, 0.87], [0.226, 0.25, 0.167], [0.175, -0.162, 0.248], [-0.116, 0.39, -0.929], [-0.079, 0.198, -0.151], [0.993, -0.927, 0.449], [0.007, 0.127, -0.775], [0.34, 0.275, -0.193], [-0.762, -0.463, 0.162], [0.217, 1.315, 0.815], [-0.002, -0.343, 1.421]]}

Bond to hydrogen, length, relaxed length, force on H away from its neighbour:
C1–H12 1.098 1.080 -0.618
C1–H13 1.084 1.078 -0.185
C2–H14 1.025 1.084 2.463
C4–H15 1.110 1.098 -0.281
C5–H16 1.077 1.085 0.282
C6–H17 1.056 1.083 0.987
N8–H18 0.997 1.001 0.216
N8–H19 0.975 1.003 1.427
C10–H20 1.119 1.091 -0.779
C10–H21 1.077 1.092 0.457
C11–H22 1.065 1.091 0.902
C11–H23 1.045 1.089 1.558
C11–H24 1.140 1.088 -1.458